Reaction enthalpies from bond strengths (calculated, isolated molecules, 298.15 K, bond dissociation enthalpies in kcal/mol, from a machine-learned potential, ±0.7 kcal/mol)

CC(C)c1cccc2cc(C(F)(F)F)[nH]c12 + ClCl → CCl + CC(Cl)c1cccc2cc(C(F)(F)F)[nH]c12; broken C-C in CC(C)c1cccc2cc(C(F)(F)F)[nH]c12 75.1, Cl-Cl in ClCl 57.8; formed C-Cl in CCl 83.6, C-Cl in CC(Cl)c1cccc2cc(C(F)(F)F)[nH]c12 72.7; ΔH 132.9 - 156.3 = -23.4 kcal/mol